Bond strengths, calculated (gas phase, 298.15 K, ±0.5 kcal/mol)

N#CC(N)C(=O)NCBr

bond	radicals formed	bond dissociation enthalpy (kcal/mol)
N-H	N#CC(N)C(=O)[N]CBr + [H]	111.6
N-H	N#CC([NH])C(=O)NCBr + [H]	102.8
C-C	[C]#N + N[CH]C(=O)NCBr	101.6
C-N	N#CC(N)[C]=O + [NH]CBr	99.5
C-N	N#CC(N)C([NH])=O + [CH2]Br	98.0
C-H	N#CC(N)C(=O)N[CH]Br + [H]	95.6
C-N	N#C[CH]C(=O)NCBr + [NH2]	75.4
C-H	N#C[C](N)C(=O)NCBr + [H]	73.0
C-C	N#C[CH]N + O=[C]NCBr	70.7
C-Br	[CH2]NC(=O)C(N)C#N + [Br]	63.6

N#CC(N)C(=O)NCC1CC1

bond	radicals formed	bond dissociation enthalpy (kcal/mol)
N-H	N#CC(N)C(=O)[N]CC1CC1 + [H]	110.2
C-H	N#CC(N)C(=O)NCC1[CH]C1 + [H]	109.0
C-H	N#CC(N)C(=O)NC[C]1CC1 + [H]	106.8
N-H	N#CC([NH])C(=O)NCC1CC1 + [H]	102.4
C-N	N#CC(N)[C]=O + [NH]CC1CC1	100.9
C-C	[C]#N + N[CH]C(=O)NCC1CC1	99.5
C-N	N#CC(N)C([NH])=O + [CH2]C1CC1	96.8
C-C	[CH2]NC(=O)C(N)C#N + [CH]1CC1	92.9
C-H	N#CC(N)C(=O)N[CH]C1CC1 + [H]	92.3
C-H	N#C[C](N)C(=O)NCC1CC1 + [H]	80.9
C-N	N#C[CH]C(=O)NCC1CC1 + [NH2]	75.2
C-C	N#C[CH]N + O=[C]NCC1CC1	70.1

N#CC(N)C(=O)NCC1CCC1

bond	radicals formed	bond dissociation enthalpy (kcal/mol)
N-H	N#CC(N)C(=O)[N]CC1CCC1 + [H]	108.3
C-C	[C]#N + N[CH]C(=O)NCC1CCC1	104.1
N-H	N#CC([NH])C(=O)NCC1CCC1 + [H]	102.3
C-N	N#CC(N)[C]=O + [NH]CC1CCC1	100.8
C-H	N#CC(N)C(=O)NCC1[CH]CC1 + [H]	100.3
C-H	N#CC(N)C(=O)NCC1C[CH]C1 + [H]	100.0
C-H	N#CC(N)C(=O)NC[C]1CCC1 + [H]	99.1
C-N	N#CC(N)C([NH])=O + [CH2]C1CCC1	98.6
C-H	N#CC(N)C(=O)N[CH]C1CCC1 + [H]	92.4
C-C	[CH2]NC(=O)C(N)C#N + [CH]1CCC1	84.7
C-H	N#C[C](N)C(=O)NCC1CCC1 + [H]	81.3
C-N	N#C[CH]C(=O)NCC1CCC1 + [NH2]	75.1
C-C	N#C[CH]N + O=[C]NCC1CCC1	70.2

N#CC(N)C(=O)NCCN

bond	radicals formed	bond dissociation enthalpy (kcal/mol)
N-H	N#CC(N)C(=O)[N]CCN + [H]	108.7
N-H	N#CC([NH])C(=O)NCCN + [H]	102.3
C-N	N#CC(N)[C]=O + [NH]CCN	101.0
C-N	N#CC(N)C([NH])=O + [CH2]CN	100.9
N-H	N#CC(N)C(=O)NCC[NH] + [H]	99.8
C-C	[C]#N + N[CH]C(=O)NCCN	99.4
C-H	N#CC(N)C(=O)N[CH]CN + [H]	92.7
C-H	N#CC(N)C(=O)NC[CH]N + [H]	91.1
C-N	[CH2]CNC(=O)C(N)C#N + [NH2]	87.9
C-H	N#C[C](N)C(=O)NCCN + [H]	80.2
C-C	[CH2]NC(=O)C(N)C#N + [CH2]N	77.7
C-N	N#C[CH]C(=O)NCCN + [NH2]	74.7
C-C	N#C[CH]N + NCCN[C]=O	69.7

N#CC(N)C(=O)NCCO

bond	radicals formed	bond dissociation enthalpy (kcal/mol)
N-H	N#CC(N)C(=O)[N]CCO + [H]	110.6
O-H	N#CC(N)C(=O)NCC[O] + [H]	105.7
N-H	N#CC([NH])C(=O)NCCO + [H]	102.7
C-C	[C]#N + N[CH]C(=O)NCCO	102.5
C-N	N#CC(N)C([NH])=O + [CH2]CO	100.7
C-N	N#CC(N)[C]=O + [NH]CCO	100.3
C-O	[CH2]CNC(=O)C(N)C#N + [OH]	96.3
C-H	N#CC(N)C(=O)N[CH]CO + [H]	93.6
C-H	N#CC(N)C(=O)NC[CH]O + [H]	92.9
C-C	[CH2]NC(=O)C(N)C#N + [CH2]O	81.9
C-H	N#C[C](N)C(=O)NCCO + [H]	81.2
C-N	N#C[CH]C(=O)NCCO + [NH2]	75.5
C-C	N#C[CH]N + O=[C]NCCO	70.5

N#CC(N)C(=O)NCCc1ccccc1

bond	radicals formed	bond dissociation enthalpy (kcal/mol)
C-H	N#CC(N)C(=O)NCCc1cc[c]cc1 + [H]	113.0
C-H	N#CC(N)C(=O)NCCc1c[c]ccc1 + [H]	111.5
C-H	N#CC(N)C(=O)NCCc1[c]cccc1 + [H]	110.8
N-H	N#CC(N)C(=O)[N]CCc1ccccc1 + [H]	109.9
C-C	[CH2]CNC(=O)C(N)C#N + [c]1ccccc1	104.7
C-N	N#CC(N)[C]=O + [NH]CCc1ccccc1	101.8
N-H	N#CC([NH])C(=O)NCCc1ccccc1 + [H]	101.2
C-N	N#CC(N)C([NH])=O + [CH2]Cc1ccccc1	100.8
C-C	[C]#N + N[CH]C(=O)NCCc1ccccc1	98.9
C-H	N#CC(N)C(=O)N[CH]Cc1ccccc1 + [H]	93.3
C-H	N#CC(N)C(=O)NC[CH]c1ccccc1 + [H]	91.3
C-N	N#C[CH]C(=O)NCCc1ccccc1 + [NH2]	75.4
C-H	N#C[C](N)C(=O)NCCc1ccccc1 + [H]	73.4
C-C	[CH2]NC(=O)C(N)C#N + [CH2]c1ccccc1	72.6
C-C	N#C[CH]N + O=[C]NCCc1ccccc1	70.3